# Isomers of C11H10F2, calculated (isolated molecules, 298.15 K, ±0.01 eV)

isomer	ΔH relative to the lowest isomer listed (eV)
C=C(/C=C/C(F)F)c1ccccc1	0.000
C=C(/C=C\C(F)F)c1ccccc1	0.066